Calculated conformers (gas phase, atoms numbered as in the SMILES, hydrogens last, machine-learned potential, ±0.4 kJ/mol)

O=C1NC(=O)[C@H](C2CC2)[C@@H]1[SiH3]

conformer	shape	relative energy (kJ/mol)
1	C4-C6-C7-C8 155°	0.0
2	C4-C6-C7-C8 -36°	0.4
3	C4-C6-C7-C8 -158°	16.9
4	C4-C6-C7-C8 -87°	18.4

O=C1NC(=O)[C@H](C2CC2)[C@H]1c1ccc(Cl)cc1

conformer	shape	relative energy (kJ/mol)
1	C4-C6-C7-C8 155°; C6-C10-C11-C12 -99°	0.0
2	C4-C6-C7-C8 38°; C6-C10-C11-C12 -106°	1.8
3	C4-C6-C7-C8 -82°; C6-C10-C11-C12 -125°	3.1
4	C4-C6-C7-C8 -77°; C6-C10-C11-C12 174°	4.1
5	C4-C6-C7-C8 42°; C6-C10-C11-C12 0°	4.9

O=C1NC(=O)[C@H](C2CC2)[C@@H]1c1ccc(Cl)cc1

conformer	shape	relative energy (kJ/mol)
1	C4-C6-C7-C8 42°; C6-C10-C11-C12 89°	0.0
2	C4-C6-C7-C8 82°; C6-C10-C11-C12 -92°	0.2
3	C4-C6-C7-C8 155°; C6-C10-C11-C12 -73°	1.3
4	C4-C6-C7-C8 43°; C6-C10-C11-C12 -78°	4.2